Proton affinities, calculated (isolated molecules, 298.15 K, from a machine-learned potential, ±1.9 kJ/mol)

C=CCCCCCO

ion formed,atom,proton affinity (kJ/mol)
C=CCCCCC[OH2+],O,829.3

C=CCCCCO

ion formed,atom,proton affinity (kJ/mol)
C=CCCCC[OH2+],O,830.3

C=CCCCCOC

ion formed,atom,proton affinity (kJ/mol)
C=CCCCC[OH+]C,O,858.8

C=CCCCOC

ion formed,atom,proton affinity (kJ/mol)
C=CCCC[OH+]C,O,853.1

C=CCCCOC(C)=O

ion formed,atom,proton affinity (kJ/mol)
C=CCCCOC(C)=[OH+],O,845.0
C=CCCC[OH+]C(C)=O,O,789.0